**Calculated electron affinities of radicals (isolated molecules, 298.15 K, machine-learned potential, ±0.5 kcal/mol)**

radical                anion                   electron affinity (kcal/mol)
CN(C)c1ccc([NH])nn1    CN(C)c1ccc([NH-])nn1    43.8
CN(C)c1ccc([O])nn1     CN(C)c1ccc([O-])nn1     57.1
CN(C)c1ccc([S])nn1     CN(C)c1ccc([S-])nn1     57.9
COC(=O)c1ccc([NH])nn1  COC(=O)c1ccc([NH-])nn1  66.1